Calculated positions (Å), relaxed molecules. Atoms in the order of the SMILES, hydrogens last

atom  x (Å)   y (Å)   z (Å)
O1    -5.516  1.045   1.303
C2    -4.380  0.749   1.001
C3    -3.586  1.462   0.001
C4    -2.326  1.077   -0.274
C5    -1.497  1.716   -1.273
C6    -0.206  1.431   -1.534
C7    0.655   0.487   -0.809
C8    0.663   0.400   0.585
C9    1.495   -0.501  1.238
C10   2.334   -1.322  0.497
C11   3.254   -2.298  1.168
F12   3.106   -3.533  0.670
F13   4.540   -1.965  0.990
F14   3.044   -2.373  2.484
C15   2.357   -1.234  -0.893
C16   1.532   -0.328  -1.536
H17   -3.870  -0.105  1.485
H18   -4.053  2.302   -0.497
H19   -1.918  0.225   0.261
H20   -1.986  2.460   -1.890
H21   0.254   1.927   -2.380
H22   0.036   1.062   1.166
H23   1.499   -0.559  2.315
H24   3.019   -1.871  -1.464
H25   1.550   -0.257  -2.615

Bonds of each atom but hydrogen, with their lengths:
O1: C2 1.212
C2: O1 1.212, C3 1.462, H17 1.106
C3: C2 1.462, C4 1.346, H18 1.082
C4: C3 1.346, C5 1.447, H19 1.086
C5: C4 1.447, C6 1.348, H20 1.083
C6: C5 1.348, C7 1.469, H21 1.083
C7: C6 1.469, C8 1.397, C16 1.401
C8: C7 1.397, C9 1.389, H22 1.081
C9: C8 1.389, C10 1.388, H23 1.079
C10: C9 1.388, C11 1.500, C15 1.393
C11: C10 1.500, F12 1.340, F13 1.340, F14 1.335
F12: C11 1.340
F13: C11 1.340
F14: C11 1.335
C15: C10 1.393, C16 1.384, H24 1.082
C16: C7 1.401, C15 1.384, H25 1.081

Double bonds: O1=C2, C3=C4, C5=C6
Aromatic bonds: C7:C8, C7:C16, C8:C9, C9:C10, C10:C15, C15:C16

SMILES: O=C/C=C/C=C\c1ccc(C(F)(F)F)cc1


atom  x (Å)   y (Å)   z (Å)
C1    2.965   0.950   -0.158
C2    1.521   1.205   -0.603
C3    1.373   0.880   -2.084
C4    1.176   2.678   -0.359
C5    0.619   0.374   0.261
C6    -0.255  -0.549  -0.149
C7    -1.069  -1.267  0.840
O8    -1.043  -1.153  2.034
O9    -1.914  -2.151  0.210
C10   -2.767  -2.831  1.060
N11   -3.939  -1.965  1.469
O12   -4.740  -2.522  2.200
O13   -4.001  -0.828  1.054
H14   3.646   1.584   -0.726
H15   3.246   -0.091  -0.323
H16   3.092   1.175   0.901
H17   2.043   1.511   -2.667
H18   1.625   -0.160  -2.290
H19   0.355   1.064   -2.431
H20   1.853   3.317   -0.927
H21   0.154   2.896   -0.668
H22   1.274   2.933   0.697
H23   0.689   0.550   1.331
H24   -0.411  -0.799  -1.187
H25   -2.298  -3.130  1.991
H26   -3.194  -3.669  0.524

Bonds of each atom but hydrogen, with their lengths:
C1: C2 1.532, H14 1.090, H15 1.091, H16 1.090
C2: C1 1.532, C3 1.523, C4 1.532, C5 1.500
C3: C2 1.523, H17 1.089, H18 1.090, H19 1.091
C4: C2 1.532, H20 1.091, H21 1.090, H22 1.091
C5: C2 1.500, C6 1.336, H23 1.087
C6: C5 1.336, C7 1.468, H24 1.079
C7: C6 1.468, O8 1.200, O9 1.376
O8: C7 1.200
O9: C7 1.376, C10 1.383
C10: O9 1.383, N11 1.514, H25 1.084, H26 1.083
N11: C10 1.514, O12 1.219, O13 1.212
O12: N11 1.219
O13: N11 1.212

Double bonds: C5=C6, C7=O8, N11=O12

SMILES: CC(C)(C)/C=C/C(=O)OC[N+](=O)[O-]


atom  x (Å)   y (Å)   z (Å)
C1    -1.891  1.011   2.413
O2    -0.938  1.044   1.356
C3    0.294   0.504   1.545
C4    0.616   -0.174  2.841
N5    -0.126  -1.469  3.026
O6    -0.599  -2.006  2.038
O7    -0.181  -1.901  4.165
N8    1.206   0.580   0.672
C9    0.918   1.245   -0.586
Si10  0.404   -0.016  -1.902
C11   1.769   -1.276  -2.078
C12   -1.182  -0.850  -1.390
C13   0.163   0.914   -3.505
H14   -2.764  1.531   2.033
H15   -2.171  -0.010  2.666
H16   -1.526  1.534   3.297
H17   0.395   0.414   3.726
H18   1.669   -0.438  2.829
H19   0.148   2.016   -0.496
H20   1.839   1.719   -0.929
H21   2.702   -0.806  -2.392
H22   1.509   -2.036  -2.816
H23   1.949   -1.775  -1.126
H24   -1.074  -1.335  -0.419
H25   -1.467  -1.611  -2.118
H26   -1.998  -0.129  -1.317
H27   -0.634  1.654   -3.418
H28   -0.106  0.230   -4.311
H29   1.074   1.435   -3.804

Bonds of each atom but hydrogen, with their lengths:
C1: O2 1.424, H14 1.085, H15 1.089, H16 1.090
O2: C1 1.424, C3 1.358
C3: O2 1.358, C4 1.498, N8 1.265
C4: C3 1.498, N5 1.504, H17 1.085, H18 1.086
N5: C4 1.504, O6 1.220, O7 1.219
O6: N5 1.220
O7: N5 1.219
N8: C3 1.265, C9 1.452
C9: N8 1.452, Si10 1.894, H19 1.093, H20 1.091
Si10: C9 1.894, C11 1.866, C12 1.864, C13 1.869
C11: Si10 1.866, H21 1.091, H22 1.091, H23 1.090
C12: Si10 1.864, H24 1.091, H25 1.091, H26 1.091
C13: Si10 1.869, H27 1.091, H28 1.091, H29 1.091

Double bonds: C3=N8, N5=O6

SMILES: CO/C(C[N+](=O)[O-])=N\C[Si](C)(C)C


atom  x (Å)   y (Å)   z (Å)
C1    0.331   2.514   0.490
S2    0.450   1.037   1.504
O3    0.190   1.467   2.902
C4    -1.153  0.361   0.979
N5    -1.403  -0.774  0.482
C6    -0.297  -1.630  0.100
C7    0.342   -1.141  -1.192
N8    0.668   -2.107  -2.079
O9    0.583   0.036   -1.372
H10   -0.599  3.021   0.743
H11   0.378   2.234   -0.558
H12   1.178   3.137   0.771
H13   -1.973  1.010   1.289
H14   0.500   -1.631  0.849
H15   -0.671  -2.646  -0.009
H16   1.104   -1.835  -2.942
H17   0.368   -3.054  -1.959

Bonds of each atom but hydrogen, with their lengths:
C1: S2 1.796, H10 1.089, H11 1.086, H12 1.088
S2: C1 1.796, O3 1.486, C4 1.817
O3: S2 1.486
C4: S2 1.817, N5 1.264, H13 1.091
N5: C4 1.264, C6 1.450
C6: N5 1.450, C7 1.522, H14 1.094, H15 1.088
C7: C6 1.522, N8 1.351, O9 1.215
N8: C7 1.351, H16 1.004, H17 1.001
O9: C7 1.215

Double bonds: S2=O3, C4=N5, C7=O9

SMILES: C[S@@](=O)/C=N\CC(N)=O


atom  x (Å)   y (Å)   z (Å)
C1    0.613   3.558   1.284
C2    0.683   2.647   0.099
O3    0.662   2.984   -1.056
O4    0.774   1.356   0.492
C5    0.984   0.420   -0.556
C6    2.417   0.503   -1.040
O7    3.258   1.209   -0.552
C8    0.689   -0.976  -0.026
C9    -0.785  -1.410  -0.036
C10   -1.279  -1.574  -1.472
C11   -1.672  -0.405  0.697
C12   -0.869  -2.761  0.673
H13   -0.132  3.200   1.990
H14   1.579   3.551   1.784
H15   0.376   4.562   0.954
H16   0.346   0.668   -1.408
H17   2.645   -0.167  -1.890
H18   1.254   -1.700  -0.620
H19   1.085   -1.025  0.991
H20   -0.671  -2.299  -2.013
H21   -2.310  -1.930  -1.476
H22   -1.259  -0.632  -2.020
H23   -1.693  0.558   0.189
H24   -1.321  -0.241  1.716
H25   -2.695  -0.782  0.743
H26   -1.893  -3.135  0.665
H27   -0.236  -3.501  0.180
H28   -0.547  -2.676  1.711

Bonds of each atom but hydrogen, with their lengths:
C1: C2 1.496, H13 1.087, H14 1.088, H15 1.083
C2: C1 1.496, O3 1.203, O4 1.353
O3: C2 1.203
O4: C2 1.353, C5 1.421
C5: O4 1.421, C6 1.515, C8 1.522, H16 1.093
C6: C5 1.515, O7 1.202, H17 1.106
O7: C6 1.202
C8: C5 1.522, C9 1.537, H18 1.094, H19 1.092
C9: C8 1.537, C10 1.527, C11 1.528, C12 1.528
C10: C9 1.527, H20 1.090, H21 1.091, H22 1.090
C11: C9 1.528, H23 1.089, H24 1.090, H25 1.091
C12: C9 1.528, H26 1.090, H27 1.091, H28 1.090

Double bonds: C2=O3, C6=O7

SMILES: CC(=O)O[C@@H](C=O)CC(C)(C)C


atom  x (Å)   y (Å)   z (Å)
C1    -0.961  3.485   -0.846
C2    -0.497  2.630   0.063
C3    -0.084  1.216   -0.220
C4    1.364   0.965   0.200
C5    2.344   1.877   -0.502
O6    3.653   1.483   -0.106
C7    -1.052  0.269   0.500
C8    -0.764  -1.226  0.350
C9    -1.782  -2.038  1.080
C10   -1.484  -2.983  1.972
S11   -0.778  -1.650  -1.423
C12   -0.198  -3.350  -1.323
H13   -1.056  3.198   -1.885
H14   -1.255  4.490   -0.578
H15   -0.412  2.950   1.100
H16   -0.164  1.046   -1.298
H17   1.646   -0.063  -0.034
H18   1.467   1.094   1.281
H19   2.157   2.919   -0.236
H20   2.223   1.780   -1.586
H21   4.284   2.073   -0.521
H22   -2.066  0.468   0.144
H23   -1.042  0.496   1.570
H24   0.229   -1.461  0.736
H25   -2.818  -1.828  0.834
H26   -2.257  -3.546  2.475
H27   -0.456  -3.212  2.222
H28   0.816   -3.387  -0.928
H29   -0.198  -3.743  -2.337
H30   -0.859  -3.950  -0.702

Bonds of each atom but hydrogen, with their lengths:
C1: C2 1.331, H13 1.082, H14 1.081
C2: C1 1.331, C3 1.500, H15 1.089
C3: C2 1.500, C4 1.528, C7 1.534, H16 1.094
C4: C3 1.528, C5 1.512, H17 1.091, H18 1.094
C5: C4 1.512, O6 1.423, H19 1.092, H20 1.095
O6: C5 1.423, H21 0.958
C7: C3 1.534, C8 1.530, H22 1.093, H23 1.094
C8: C7 1.530, C9 1.493, S11 1.823, H24 1.091
C9: C8 1.493, C10 1.333, H25 1.085
C10: C9 1.333, H26 1.081, H27 1.082
S11: C8 1.823, C12 1.799
C12: S11 1.799, H28 1.089, H29 1.087, H30 1.087

Double bonds: C1=C2, C9=C10

SMILES: C=C[C@@H](CCO)C[C@@H](C=C)SC